# Calculated proton affinities (isolated molecules, 298.15 K, from a machine-learned potential, ±0.6 kcal/mol)

## CC(C)(C)c1cccc(NCN)c1

ion formed,atom,proton affinity (kcal/mol)
CC(C)(C)c1cccc([NH2+]CN)c1,N,225.2
CC(C)(C)c1cccc(NC[NH3+])c1,N,221.1

## CC(C)(C)c1cccc(NCS(C)(=O)=O)c1

ion formed,atom,proton affinity (kcal/mol)
CC(C)(C)c1cccc([NH2+]CS(C)(=O)=O)c1,N,212.8
CC(C)(C)c1cccc(NCS(C)(=O)=[OH+])c1,O,201.0

## CC(C)(C)c1cccc(NCS)c1

ion formed,atom,proton affinity (kcal/mol)
CC(C)(C)c1cccc([NH2+]CS)c1,N,217.8

## CC(C)(C)c1cccc(NC[N+](=O)[O-])c1

ion formed,atom,proton affinity (kcal/mol)
CC(C)(C)c1cccc([NH2+]C[N+](=O)[O-])c1,N,204.4

## CC(C)(C)c1cccc(NCc2ccccc2)c1

ion formed,atom,proton affinity (kcal/mol)
CC(C)(C)c1cccc([NH2+]Cc2ccccc2)c1,N,225.7

## CC(C)CNc1cccc(C(=O)O)c1

ion formed,atom,proton affinity (kcal/mol)
CC(C)C[NH2+]c1cccc(C(=O)O)c1,N,219.7
CC(C)CNc1cccc(C(O)=[OH+])c1,O,203.8

## CC(C)CNc1cccc(C(C)(C)C)c1

ion formed,atom,proton affinity (kcal/mol)
CC(C)C[NH2+]c1cccc(C(C)(C)C)c1,N,225.6

## CC(C)CNc1cccc(C(F)(F)F)c1

ion formed,atom,proton affinity (kcal/mol)
CC(C)C[NH2+]c1cccc(C(F)(F)F)c1,N,215.9

## CC(C)CNc1cccc(C2CC2)c1

ion formed,atom,proton affinity (kcal/mol)
CC(C)C[NH2+]c1cccc(C2CC2)c1,N,225.4

## CC(C)CNc1cccc(C=O)c1

ion formed,atom,proton affinity (kcal/mol)
CC(C)C[NH2+]c1cccc(C=O)c1,N,218.3
CC(C)CNc1cccc(C=[OH+])c1,O,207.9

## CC(C)CNc1cccc(Cc2ccccc2)c1

ion formed,atom,proton affinity (kcal/mol)
CC(C)C[NH2+]c1cccc(Cc2ccccc2)c1,N,225.7

## CC(C)CNc1cccc(Cl)c1

ion formed,atom,proton affinity (kcal/mol)
CC(C)C[NH2+]c1cccc(Cl)c1,N,218.5